Electron affinities of radicals (calculated, isolated molecules, 298.15 K, machine-learned potential, ±0.5 kcal/mol)

radical: anion; electron affinity (kcal/mol)
- N[C]1CC(O)CCC1=O: N[C-]1CC(O)CCC1=O; 26.9
- N[C]1CC(F)CCC1=O: N[C-]1CC(F)CCC1=O; 29.7
- N[C]1CC(Cl)CCC1=O: N[C-]1CC(Cl)CCC1=O; 31.4
- [NH]C1CCC(=O)C(Cl)C1: [NH-]C1CCC(=O)C(Cl)C1; 32.1
- [NH]C1CCC(=O)C(Br)C1: [NH-]C1CCC(=O)C(Br)C1; 36.6
- [NH]C1CC(F)CCC1=O: [NH-]C1CC(F)CCC1=O; 37.6
- [NH]C1CCC(=O)C(C(F)(F)F)C1: [NH-]C1CCC(=O)C(C(F)(F)F)C1; 38.9
- [NH]C1CC(Cl)CCC1=O: [NH-]C1CC(Cl)CCC1=O; 39.5
- NC1CCC(=O)[C](Cl)C1: NC1CCC(=O)[C-](Cl)C1; 45.2
- NC1CC(O)C[CH]C1=O: NC1CC(O)C[CH-]C1=O; 45.7
- [NH]C1CC(O)CCC1=O: [NH-]C1CC(O)CCC1=O; 46.9
- NC1C[CH]C(=O)C(Cl)C1: NC1C[CH-]C(=O)C(Cl)C1; 47.1
- NC1CCC(=O)[C](Br)C1: NC1CCC(=O)[C-](Br)C1; 47.5
- NC1CC(F)C[CH]C1=O: NC1CC(F)C[CH-]C1=O; 47.9
- NC1C[CH]C(=O)C(Br)C1: NC1C[CH-]C(=O)C(Br)C1; 48.1
- NC1C[CH]C(=O)C(C(F)(F)F)C1: NC1C[CH-]C(=O)C(C(F)(F)F)C1; 48.2
- NC1CC(Cl)C[CH]C1=O: NC1CC(Cl)C[CH-]C1=O; 50.2
- NC1CC([O])CCC1=O: NC1CC([O-])CCC1=O; 56.9
- NC1CCC(=O)[C](C(F)(F)F)C1: NC1CCC(=O)[C-](C(F)(F)F)C1; 57.9